**Geometry and vibrations (calculated, gas phase, Å, at the energy minimum)**

**OB(O)c1ncc(COc2cnno2)[nH]1, C6H7BN4O4**

Vibrational wavenumbers, cm⁻¹: 21, 42, 51, 84, 98, 127, 161, 209, 295, 303, 334, 366, 457, 497, 530, 587, 607, 634, 639, 642, 660, 674, 683, 723, 748, 755, 772, 862, 966, 976, 1003, 1018, 1023, 1049, 1057, 1082, 1123, 1159, 1191, 1277, 1280, 1304, 1342, 1389, 1411, 1424, 1446, 1454, 1475, 1502, 1540, 1617, 1629, 3066, 3128, 3247, 3314, 3646, 3811, 3861
Zero-point energy: 4.238 eV
Entropy at 298.15 K (vibrations below 60 cm^-1 counted as 60): 482.0 J/(mol K)
Rotational constants (GHz): 1.137, 0.307, 0.292

22
OB(O)c1ncc(COc2cnno2)[nH]1
O -2.1337 0.7037 3.6564
B -0.9560 0.3500 3.0919
O -0.0212 -0.3646 3.7712
C -0.6450 0.7637 1.6248
N -1.4794 1.4593 0.8646
C -0.8606 1.5910 -0.3478
C 0.3671 0.9770 -0.3272
C 1.4318 0.8588 -1.3527
O 1.9299 -0.4861 -1.4737
C 1.0867 -1.3556 -2.0117
C -0.1912 -1.2895 -2.4824
N -0.4879 -2.5523 -2.9279
N 0.4677 -3.3385 -2.7649
O 1.5586 -2.5790 -2.1482
N 0.4912 0.4649 0.9350
H -2.6712 1.1988 3.0298
H -0.3011 -0.5830 4.6625
H -1.3181 2.1199 -1.1669
H 1.0605 1.2058 -2.3176
H 2.3165 1.4326 -1.0886
H -0.8966 -0.4840 -2.5100
H 1.2520 -0.0931 1.2836

**OB(O)c1nccc([C@@H](O)c2ccccc2)n1, C11H11BN2O3**

Vibrational wavenumbers, cm⁻¹: 11, 35, 51, 72, 110, 134, 166, 213, 222, 248, 316, 352, 394, 410, 441, 449, 456, 500, 561, 580, 598, 618, 625, 646, 678, 706, 713, 747, 789, 816, 838, 861, 882, 918, 944, 990, 1008, 1012, 1014, 1018, 1032, 1048, 1068, 1092, 1121, 1128, 1174, 1195, 1196, 1223, 1236, 1253, 1273, 1321, 1341, 1350, 1380, 1431, 1453, 1481, 1490, 1508, 1532, 1601, 1619, 1636, 1654, 2989, 3165, 3183, 3184, 3192, 3201, 3209, 3214, 3701, 3807, 3852
Zero-point energy: 5.869 eV
Entropy at 298.15 K (vibrations below 60 cm^-1 counted as 60): 505.3 J/(mol K)
Rotational constants (GHz): 1.082, 0.241, 0.224

28
OB(O)c1nccc([C@@H](O)c2ccccc2)n1
O 4.6652 0.4657 -0.6712
B 4.2225 0.2695 0.5906
O 5.0976 -0.0339 1.5715
C 2.6773 0.3870 0.9433
N 2.3372 0.1770 2.2186
C 1.0362 0.2640 2.5182
C 0.0763 0.5527 1.5672
C 0.5192 0.7631 0.2638
C -0.4330 1.1082 -0.8713
O 0.2476 1.1246 -2.0979
C -1.5911 0.1380 -0.9081
C -1.4203 -1.1296 -1.4613
C -2.4680 -2.0407 -1.4523
C -3.6937 -1.6941 -0.8891
C -3.8704 -0.4287 -0.3442
C -2.8203 0.4856 -0.3578
N 1.8110 0.6830 -0.0444
H 3.9349 0.6724 -1.2587
H 4.6228 -0.1404 2.4022
H 0.7651 0.0899 3.5512
H -0.9732 0.5970 1.8176
H -0.8333 2.1068 -0.6556
H 1.1879 1.0650 -1.8803
H -0.4712 -1.3876 -1.9102
H -2.3308 -3.0213 -1.8854
H -4.5081 -2.4045 -0.8848
H -4.8242 -0.1477 0.0795
H -2.9633 1.4792 0.0491

**OB(O)c1nccnc1NCc1nccc2ccccc12, C14H13BN4O2**

Vibrational wavenumbers, cm⁻¹: 25, 26, 52, 71, 97, 112, 129, 157, 173, 196, 218, 232, 250, 328, 367, 413, 432, 442, 471, 502, 521, 539, 543, 547, 564, 576, 608, 615, 641, 653, 675, 715, 723, 757, 794, 799, 815, 822, 839, 850, 882, 894, 929, 977, 978, 980, 1005, 1015, 1015, 1032, 1048, 1052, 1097, 1102, 1117, 1157, 1166, 1188, 1201, 1219, 1249, 1266, 1269, 1288, 1314, 1344, 1359, 1396, 1408, 1416, 1437, 1455, 1460, 1492, 1504, 1513, 1544, 1554, 1584, 1617, 1623, 1634, 1673, 3013, 3036, 3171, 3180, 3184, 3190, 3200, 3201, 3203, 3210, 3558, 3750, 3860
Zero-point energy: 7.160 eV
Entropy at 298.15 K (vibrations below 60 cm^-1 counted as 60): 555.4 J/(mol K)
Rotational constants (GHz): 0.687, 0.154, 0.126

34
OB(O)c1nccnc1NCc1nccc2ccccc12
O 2.3444 2.8708 0.5186
B 1.6024 3.8942 0.0085
O 2.1015 5.1527 -0.0400
C 0.1552 3.6328 -0.5345
N -0.4497 4.7294 -0.9971
C -1.6892 4.6159 -1.4881
C -2.3256 3.3879 -1.5175
N -1.7622 2.2648 -1.0701
C -0.5205 2.3773 -0.5741
N 0.0654 1.2539 -0.1138
C -0.5942 -0.0178 -0.1851
C 0.2959 -1.1061 0.3578
N 1.4713 -0.7544 0.8184
C 2.2941 -1.7203 1.3123
C 1.9635 -3.0436 1.3518
C 0.7006 -3.4530 0.8588
C 0.2816 -4.8044 0.8592
C -0.9522 -5.1462 0.3680
C -1.8176 -4.1546 -0.1416
C -1.4344 -2.8369 -0.1523
C -0.1647 -2.4592 0.3475
H 3.2090 3.1631 0.8142
H 1.4289 5.7263 -0.4296
H -2.1667 5.5113 -1.8580
H -3.3280 3.2977 -1.9166
H 1.0023 1.2743 0.2635
H -0.8697 -0.2502 -1.2182
H -1.5337 0.0021 0.3758
H 3.2490 -1.3715 1.6799
H 2.6535 -3.7733 1.7521
H 0.9491 -5.5599 1.2513
H -1.2674 -6.1800 0.3691
H -2.7871 -4.4377 -0.5255
H -2.1046 -2.0855 -0.5447

**OB(O)c1ncn(B(O)O)n1, C2H5B2N3O4**

Vibrational wavenumbers, cm⁻¹: 58, 75, 93, 124, 186, 211, 286, 374, 411, 504, 511, 539, 580, 632, 641, 652, 657, 658, 697, 774, 904, 988, 998, 1025, 1032, 1070, 1073, 1158, 1230, 1256, 1326, 1357, 1459, 1474, 1510, 1521, 1568, 3272, 3787, 3812, 3859, 3880
Zero-point energy: 2.989 eV
Entropy at 298.15 K (vibrations below 60 cm^-1 counted as 60): 418.1 J/(mol K)
Rotational constants (GHz): 2.822, 0.593, 0.490

16
OB(O)c1ncn(B(O)O)n1
O 0.8131 1.4104 2.8719
B 1.4858 0.6492 1.9782
O 2.7839 0.3074 2.1805
C 0.7810 0.1350 0.6769
N 1.4835 -0.6398 -0.2238
C 0.6028 -0.8851 -1.1616
N -0.5838 -0.3018 -0.8735
B -1.8662 -0.2856 -1.5858
O -2.9041 0.3869 -1.0550
O -1.9196 -0.9649 -2.7531
N -0.4689 0.3575 0.3145
H 1.3662 1.6528 3.6177
H 3.1057 -0.2340 1.4528
H 0.7552 -1.4650 -2.0552
H -2.6503 0.7979 -0.2204
H -2.7843 -0.9208 -3.1642

**OB(O)c1ncno1, C2H3BN2O3**

Vibrational wavenumbers, cm⁻¹: 72, 140, 170, 332, 432, 533, 594, 618, 641, 657, 764, 913, 920, 974, 997, 1023, 1054, 1170, 1213, 1280, 1377, 1482, 1514, 1598, 3277, 3827, 3859
Zero-point energy: 1.948 eV
Entropy at 298.15 K (vibrations below 60 cm^-1 counted as 60): 346.2 J/(mol K)
Rotational constants (GHz): 5.128, 1.537, 1.183

11
OB(O)c1ncno1
O 0.8959 0.3599 -2.2255
B 0.1844 0.7311 -1.1435
O -0.4513 1.9217 -1.0637
C 0.0791 -0.2468 0.0873
N -0.5822 0.0188 1.1795
C -0.3718 -1.1113 1.9262
N 0.3639 -2.0176 1.3499
O 0.6705 -1.4455 0.1160
H 0.8947 1.0291 -2.9136
H -0.9114 2.0237 -0.2256
H -0.7717 -1.2630 2.9130